## Effects of one substituent, calculated (isolated molecules)

### Length of the C-N bond

substituent: molecule, length of the C-N bond (Å)
mercapto: NC(=S)CS, 1.334
4-fluorophenyl: NC(=S)Cc1ccc(F)cc1, 1.339
methoxycarbonyl: COC(=O)CC(N)=S, 1.335
fluoromethyl: NC(=S)CCF, 1.341
propynyl: CC#CCC(N)=S, 1.334
4-chlorophenyl: NC(=S)Cc1ccc(Cl)cc1, 1.339
difluoromethyl: NC(=S)CC(F)F, 1.342
vinyl: C=CCC(N)=S, 1.340

### Length of the C=O bond

substituent: molecule, length of the C=O bond (Å)
H: CC(=O)C[Si](C)(C)C, 1.215
carbamoyl: C[Si](C)(C)CC(=O)CC(N)=O, 1.219
cyanomethyl: C[Si](C)(C)CC(=O)CCC#N, 1.214
carboxymethyl: C[Si](C)(C)CC(=O)CCC(=O)O, 1.215
4-chlorophenyl: C[Si](C)(C)CC(=O)Cc1ccc(Cl)cc1, 1.215
2-thienyl: C[Si](C)(C)CC(=O)Cc1cccs1, 1.214
ethyl: CCCC(=O)C[Si](C)(C)C, 1.215

hydroxymethyl: NCC(=O)CCO, 1.215
carboxy: NCC(=O)CC(=O)O, 1.209
ethyl: CCCC(=O)CN, 1.211
amino: NCC(=O)CN, 1.210
aminomethyl: NCCC(=O)CN, 1.213
propynyl: CC#CCC(=O)CN, 1.209
mercapto: NCC(=O)CS, 1.210
trifluoromethyl: NCC(=O)CC(F)(F)F, 1.208